Bond lengths and angles of C[S@@](=O)[C@@H]1C(=O)OC[C@H]1C1CC1 (calculated, isolated molecules, atoms numbered as in the SMILES, hydrogens last)

bond     length (Å)
C1-S2    1.791
S2=O3    1.482
S2-C4    1.825
C4-C5    1.519
C5=O6    1.198
C5-O7    1.343
O7-C8    1.442
C8-C9    1.532
C9-C10   1.506
C10-C11  1.500
C11-C12  1.507
C9-C4    1.529
C12-C10  1.500

angle      value (degrees)
C1-S2-O3   107.3
C1-S2-C4   98.8
O3-S2-C4   106.7
S2-C4-C5   112.2
S2-C4-C9   109.0
C5-C4-C9   103.7
C4-C5-O6   127.1
C4-C5-O7   109.6
O6-C5-O7   123.3
C5-O7-C8   110.9
O7-C8-C9   105.7
C8-C9-C10  112.5
C8-C9-C4   101.4
C10-C9-C4  111.4